Enthalpies of isomers (computed, isolated molecules, 298.15 K, ±0.014 eV)

**C9H14O4**

isomer,ΔH relative to the lowest isomer listed (eV)
CC(C)(C)[C@@H](O)/C=C/C(=O)C(=O)O,0.000
CC(C)(C)[C@@H](O)/C=C\C(=O)C(=O)O,0.094

**C5H10O2S2**

isomer,ΔH relative to the lowest isomer listed (eV)
CS(=O)(=O)[C@@H]1CCSC1,0.000
COCCSC(=O)CS,0.349
CCC(=O)SC[S@@](C)=O,0.384
C[S@@](=O)C(=S)CCCO,1.146